Conformers, computed (gas phase, atoms numbered as in the SMILES, hydrogens last, from a machine-learned potential, ±0.1 kcal/mol)

**N#Cc1cnnnc1N(O)CN**

conformer: shape | relative energy (kcal/mol)
1: N7-C8-N9-O10 -147°; C8-N9-O10-H14 -113°; C8-N9-C11-N12 -66°; N9-C11-N12-H17 -56° | 0.00
2: N7-C8-N9-O10 -150°; C8-N9-O10-H14 87°; C8-N9-C11-N12 -73°; N9-C11-N12-H17 91°; hydrogen bond O10-H···N12 2.21 Å | 0.83
3: N7-C8-N9-O10 13°; C8-N9-O10-H14 -11°; C8-N9-C11-N12 -53°; N9-C11-N12-H17 144°; hydrogen bond O10-H···N7 1.88 Å | 1.67
4: N7-C8-N9-O10 -146°; C8-N9-O10-H14 -114°; C8-N9-C11-N12 76°; N9-C11-N12-H17 -66° | 1.72
5: N7-C8-N9-O10 -148°; C8-N9-O10-H14 -110°; C8-N9-C11-N12 166°; N9-C11-N12-H17 -61° | 1.76

**C[C@H]1Cc2ncnc(/C(N)=N/O)c2[C@H]1C(N)=O**

1: N7-C8-C9-N10 -8°; C8-C9-N10-H25 169°; C9-N11-O12-H27 -176°; C13-C14-C15-N16 -95°; C14-C15-N16-H29 19°; hydrogen bond N16-H···N11 2.04 Å | 0.00
2: N7-C8-C9-N10 -11°; C8-C9-N10-H25 16°; C9-N11-O12-H27 179°; C13-C14-C15-N16 28°; C14-C15-N16-H29 -173° | 1.65
3: N7-C8-C9-N10 18°; C8-C9-N10-H25 -163°; C9-N11-O12-H27 179°; C13-C14-C15-N16 27°; C14-C15-N16-H29 -22° | 3.49

**C[C@H]1Cc2ncnc(/C(N)=N/O)c2[C@@H]1C(N)=O**

1: N7-C8-C9-N10 9°; C8-C9-N10-H25 -13°; C9-N11-O12-H27 176°; C13-C14-C15-N16 82°; C14-C15-N16-H29 -10°; hydrogen bond N16-H···N11 2.00 Å | 0.00
2: N7-C8-C9-N10 -2°; C8-C9-N10-H25 169°; C9-N11-O12-H27 174°; C13-C14-C15-N16 84°; C14-C15-N16-H29 -10°; hydrogen bond N16-H···N11 2.03 Å | 0.07
3: N7-C8-C9-N10 -2°; C8-C9-N10-H25 14°; C9-N11-O12-H27 180°; C13-C14-C15-N16 -18°; C14-C15-N16-H29 23° | 3.00
4: N7-C8-C9-N10 -14°; C8-C9-N10-H25 19°; C9-N11-O12-H27 -179°; C13-C14-C15-N16 -33°; C14-C15-N16-H29 24° | 3.09
5: N7-C8-C9-N10 -17°; C8-C9-N10-H25 17°; C9-N11-O12-H27 178°; C13-C14-C15-N16 147°; C14-C15-N16-H29 -28° | 3.64

**C[C@H]1Cc2ncnc(/C(N)=N\O)c2[C@H]1C(N)=O**

1: N7-C8-C9-N10 50°; C8-C9-N10-H25 -163°; C9-N11-O12-H27 168°; C13-C14-C15-N16 -99°; C14-C15-N16-H29 14° | 0.00
2: N7-C8-C9-N10 -45°; C8-C9-N10-H25 36°; C9-N11-O12-H27 165°; C13-C14-C15-N16 32°; C14-C15-N16-H29 -174° | 1.02
3: N7-C8-C9-N10 -164°; C8-C9-N10-H25 176°; C9-N11-O12-H27 -13°; C13-C14-C15-N16 -96°; C14-C15-N16-H29 169°; hydrogen bond O12-H···N7 1.74 Å | 1.71
4: N7-C8-C9-N10 -46°; C8-C9-N10-H25 164°; C9-N11-O12-H27 -167°; C13-C14-C15-N16 -147°; C14-C15-N16-H29 176° | 1.89
5: N7-C8-C9-N10 52°; C8-C9-N10-H25 -40°; C9-N11-O12-H27 178°; C13-C14-C15-N16 23°; C14-C15-N16-H29 -172° | 2.03

**C[C@H]1Cc2ncnc(/C(N)=N\O)c2[C@@H]1C(N)=O**

1: N7-C8-C9-N10 -49°; C8-C9-N10-H25 162°; C9-N11-O12-H27 -170°; C13-C14-C15-N16 88°; C14-C15-N16-H29 -9° | 0.00
2: N7-C8-C9-N10 -50°; C8-C9-N10-H25 164°; C9-N11-O12-H27 -159°; C13-C14-C15-N16 105°; C14-C15-N16-H29 -169°; hydrogen bond N16-H···O12 2.17 Å | 0.51
3: N7-C8-C9-N10 -53°; C8-C9-N10-H25 -36°; C9-N11-O12-H27 -160°; C13-C14-C15-N16 132°; C14-C15-N16-H29 -25° | 2.02
4: N7-C8-C9-N10 44°; C8-C9-N10-H25 -35°; C9-N11-O12-H27 -167°; C13-C14-C15-N16 -27°; C14-C15-N16-H29 174° | 2.16

**NCc1ccccc1NC(=O)NC1CCCCC1**

1: H19-N1-C2-C3 -177°; N1-C2-C3-C4 124°; C7-C8-N9-C10 11°; C8-N9-C10-O11 6°; N9-C10-N12-C13 -168°; N12 on C13 equatorial; hydrogen bond N9-H···N1 2.01 Å | 0.00
2: H19-N1-C2-C3 64°; N1-C2-C3-C4 -119°; C7-C8-N9-C10 -48°; C8-N9-C10-O11 -180°; N9-C10-N12-C13 -174°; N12 on C13 equatorial; hydrogen bond N9-H···N1 2.15 Å | 1.23
3: H19-N1-C2-C3 177°; N1-C2-C3-C4 -124°; C7-C8-N9-C10 -15°; C8-N9-C10-O11 -8°; N9-C10-N12-C13 -175°; N12 on C13 equatorial; hydrogen bond N9-H···N1 2.01 Å | 1.98
4: H19-N1-C2-C3 70°; N1-C2-C3-C4 13°; C7-C8-N9-C10 -60°; C8-N9-C10-O11 -174°; N9-C10-N12-C13 -171°; N12 on C13 equatorial | 4.42
5: H19-N1-C2-C3 59°; N1-C2-C3-C4 -1°; C7-C8-N9-C10 15°; C8-N9-C10-O11 2°; N9-C10-N12-C13 172°; N12 on C13 equatorial | 5.52